# Isomers (calculated, isolated molecules, 298.15 K)

## C7H13NO2 (±0.009 eV)

isomer: ΔH relative to the lowest isomer listed (eV)
CCC(=O)/C=C/[C@@H](O)CN: 0.000
CCC(=O)/C=C\[C@@H](O)CN: 0.035

## C10H12OS2 (±0.01 eV)

C=C(CO/C=C\c1cccs1)SC: 0.000
C=C(CO/C=C/c1cccs1)SC: 0.030

## C5H6N2O3 (±0.009 eV)

CC(=O)O/C(CC#N)=N/O: 0.000
CC(=O)O/C(CC#N)=N\O: 0.004

## C12H17BClN3O5Si (±0.014 eV)

C=C(B(O)O)[C@@H](C(=O)O)[Si@](C)(CCl)c1nc(C(C)=O)ncc1N: 0.000
C=C(B(O)O)[C@@H](C(=O)O)[Si@@](C)(CCl)c1nc(C(C)=O)ncc1N: 0.086

## C5H8N2O (±0.016 eV)

CC(C)c1ncon1: 0.000
N#CN1CCCOC1: 0.099

## C9H10O5 (±0.03 eV)

O=C(O)CC[C@@H](C(=O)O)c1ccco1: 0.000
CC(=O)O[C@@H](Cc1ccco1)C(=O)O: 0.338
CC(=O)OC[C@@H](C(=O)O)c1ccco1: 0.402
COC(=O)C[C@@H](C(=O)O)c1ccco1: 0.445
O=C(OCO)OCOc1ccccc1: 0.650
C=C/C=C(\OC(C)=O)C(=O)CC(=O)O: 0.812
CC(=O)COC(=O)OCc1ccco1: 1.154
COc1occ2c1[C@@](O)(C(=O)O)CC2: 1.404
C=C/C=C(/C(=O)OC)C(=O)C(=O)OC: 1.723